**Vibrations, calculated (isolated molecules, harmonic)**

OCCO/N=C/c1ccsn1, C6H8N2O2S:

Harmonic vibrations (cm^-1): 34, 54, 80, 120, 155, 208, 290, 326, 350, 384, 470, 482, 493, 572, 658, 682, 745, 768, 845, 851, 866, 909, 942, 960, 971, 978, 1085, 1091, 1119, 1137, 1246, 1256, 1294, 1324, 1384, 1404, 1407, 1450, 1464, 1484, 1505, 1535, 1659, 3015, 3055, 3093, 3127, 3159, 3238, 3255, 3772
Zero-point energy: 89.7 kcal/mol
Entropy at 298.15 K (vibrations below 60 cm^-1 counted as 60): 432.2 J/(mol K)
Rotational constants (GHz): 2.758, 0.400, 0.359

OCCO/N=C\c1ccsn1, C6H8N2O2S:

Harmonic vibrations (cm^-1): 32, 43, 109, 110, 153, 204, 282, 311, 374, 486, 497, 509, 533, 591, 676, 695, 768, 770, 850, 860, 878, 913, 917, 922, 959, 980, 1089, 1092, 1116, 1142, 1247, 1260, 1302, 1315, 1364, 1387, 1408, 1443, 1463, 1485, 1504, 1510, 1672, 3011, 3055, 3091, 3123, 3200, 3247, 3286, 3769
Zero-point energy: 90.1 kcal/mol
Entropy at 298.15 K (vibrations below 60 cm^-1 counted as 60): 427.2 J/(mol K)
Rotational constants (GHz): 3.320, 0.399, 0.367

FCNC(=S)Nc1ccncc1, C7H8FN3S:

Harmonic vibrations (cm^-1): 32, 48, 63, 81, 144, 237, 272, 313, 357, 389, 475, 511, 531, 547, 572, 625, 650, 674, 745, 806, 848, 874, 883, 982, 1006, 1009, 1022, 1068, 1087, 1111, 1200, 1234, 1242, 1254, 1290, 1324, 1349, 1377, 1436, 1455, 1503, 1527, 1544, 1575, 1620, 1641, 3100, 3177, 3178, 3180, 3200, 3206, 3613, 3616
Zero-point energy: 95.5 kcal/mol
Entropy at 298.15 K (vibrations below 60 cm^-1 counted as 60): 442.7 J/(mol K)
Rotational constants (GHz): 1.480, 0.463, 0.372

N#CN[C@@H](O)C(=O)O, C3H4N2O3:

Harmonic vibrations (cm^-1): 39, 70, 161, 240, 308, 382, 398, 471, 507, 528, 571, 636, 677, 775, 910, 1068, 1138, 1165, 1194, 1297, 1366, 1387, 1417, 1510, 1824, 2294, 3065, 3584, 3718, 3766
Zero-point energy: 52.1 kcal/mol
Entropy at 298.15 K (vibrations below 60 cm^-1 counted as 60): 371.1 J/(mol K)
Rotational constants (GHz): 3.403, 1.605, 1.169

C=CCc1cc(-c2ccc(Cl)cc2)[nH]n1, C12H11ClN2:

Harmonic vibrations (cm^-1): 24, 41, 58, 67, 96, 126, 200, 246, 267, 320, 338, 397, 413, 415, 458, 501, 509, 534, 603, 640, 682, 694, 729, 748, 790, 819, 840, 849, 915, 935, 955, 964, 982, 983, 1004, 1022, 1034, 1087, 1120, 1123, 1124, 1178, 1199, 1208, 1246, 1287, 1311, 1320, 1328, 1335, 1418, 1445, 1457, 1478, 1484, 1500, 1534, 1605, 1622, 1658, 1693, 3041, 3092, 3141, 3155, 3181, 3194, 3214, 3215, 3236, 3261, 3679
Zero-point energy: 127.8 kcal/mol
Entropy at 298.15 K (vibrations below 60 cm^-1 counted as 60): 489.6 J/(mol K)
Rotational constants (GHz): 1.645, 0.195, 0.180

CSC=O, C2H4OS:

Harmonic vibrations (cm^-1): 96, 223, 261, 527, 721, 786, 939, 982, 994, 1353, 1376, 1469, 1479, 1722, 2989, 3069, 3169, 3172
Zero-point energy: 36.2 kcal/mol
Entropy at 298.15 K (vibrations below 60 cm^-1 counted as 60): 302.9 J/(mol K)
Rotational constants (GHz): 11.043, 5.183, 3.607